## Conformers of O=NOC/C=C\Cc1ccccc1, computed (gas phase, atoms numbered as in the SMILES, hydrogens last, ±0.4 kJ/mol)

| conformer | shape | ΔE (kJ/mol) |
| --- | --- | --- |
| 1 | O1-N2-O3-C4 -177°; N2-O3-C4-C5 85°; O3-C4-C5-C6 -121°; C5-C6-C7-C8 122°; C6-C7-C8-C9 100° | 0.0 |
| 2 | O1-N2-O3-C4 -179°; N2-O3-C4-C5 106°; O3-C4-C5-C6 109°; C5-C6-C7-C8 -113°; C6-C7-C8-C9 57° | 1.1 |
| 3 | O1-N2-O3-C4 -177°; N2-O3-C4-C5 86°; O3-C4-C5-C6 -115°; C5-C6-C7-C8 -114°; C6-C7-C8-C9 -109° | 2.4 |
| 4 | O1-N2-O3-C4 178°; N2-O3-C4-C5 -107°; O3-C4-C5-C6 -118°; C5-C6-C7-C8 -113°; C6-C7-C8-C9 -124° | 2.7 |
| 5 | O1-N2-O3-C4 -179°; N2-O3-C4-C5 105°; O3-C4-C5-C6 117°; C5-C6-C7-C8 111°; C6-C7-C8-C9 107° | 3.0 |